**Reaction enthalpies from bond strengths (calculated, gas phase, 298.15 K, bond dissociation enthalpies in kcal/mol, from a machine-learned potential, ±0.5 kcal/mol)**

CO[SiH2]C(=O)OC + methane (C) -> dimethyl ether (COC) + CO[SiH2]C=O: ΔH 35.8 kcal/mol
  broken: O-C in CO[SiH2]C(=O)OC 93.1, C-H in methane (C) 104.7
  formed: O-C in dimethyl ether (COC) 83.5, C-H in CO[SiH2]C=O 78.5

CC#CCSC + bromine (BrBr) -> hydrogen bromide (Br) + CC#CCSCBr: ΔH -10.7 kcal/mol
  broken: H-C in CC#CCSC 94.4, Br-Br in bromine (BrBr) 46.0
  formed: H-Br in hydrogen bromide (Br) 87.2, C-Br in CC#CCSCBr 63.9

N#Cc1cc2ccc(O)cc2o1 + hydrogen fluoride (F) -> N#Cc1cc2ccc(F)cc2o1 + water (O): ΔH 3.3 kcal/mol
  broken: C-O in N#Cc1cc2ccc(O)cc2o1 111.6, F-H in hydrogen fluoride (F) 136.3
  formed: C-F in N#Cc1cc2ccc(F)cc2o1 126.0, O-H in water (O) 118.6

O=C(NCC1CC1)NCC(F)(F)F + hydrogen fluoride (F) -> fluorocyclopropane (FC1CC1) + CNC(=O)NCC(F)(F)F: ΔH 15.6 kcal/mol
  broken: C-C in O=C(NCC1CC1)NCC(F)(F)F 93.3, F-H in hydrogen fluoride (F) 136.3
  formed: C-F in fluorocyclopropane (FC1CC1) 119.8, C-H in CNC(=O)NCC(F)(F)F 94.2

Nc1c[nH]c(F)n1 + hydrogen sulfide (S) -> Fc1nc(S)c[nH]1 + ammonia (N): ΔH -0.1 kcal/mol
  broken: C-N in Nc1c[nH]c(F)n1 109.1, S-H in hydrogen sulfide (S) 90.9
  formed: C-S in Fc1nc(S)c[nH]1 92.9, N-H in ammonia (N) 107.2

Oc1cncc(Br)c1 + chloromethane (CCl) -> methane (C) + Oc1cnc(Cl)c(Br)c1: ΔH -3.9 kcal/mol
  broken: H-C in Oc1cncc(Br)c1 109.7, C-Cl in chloromethane (CCl) 83.6
  formed: H-C in methane (C) 104.7, C-Cl in Oc1cnc(Cl)c(Br)c1 92.5